# Calculated enthalpies of homolysis (gas phase, 298.15 K, from a machine-learned potential, ±0.6 kcal/mol)

## FC(F)C1=CC(c2ccc(Cl)cc2)C1

bond,radicals formed,enthalpy of homolysis (kcal/mol)
C-F,[F] + F[CH]C1=CC(c2ccc(Cl)cc2)C1,105.0
C-C,F[CH]F + Clc1ccc(C2C=[C]C2)cc1,106.4
C-C,FC(F)C1=C[CH]C1 + Clc1cc[c]cc1,95.2
C-Cl,FC(F)C1=CC(c2cc[c]cc2)C1 + [Cl],97.2
C-H,F[C](F)C1=CC(c2ccc(Cl)cc2)C1 + [H],90.6
C-H,FC(F)C1=[C]C(c2ccc(Cl)cc2)C1 + [H],112.2
C-H,FC(F)C1=C[C](c2ccc(Cl)cc2)C1 + [H],81.0
C-H,FC(F)C1=CC(c2[c]cc(Cl)cc2)C1 + [H],112.9
C-H,FC(F)C1=CC(c2c[c]c(Cl)cc2)C1 + [H],114.4
C-H,FC(F)C1=CC(c2ccc(Cl)cc2)[CH]1 + [H],92.9

## FC(F)C1C=C(c2ccccc2)C1

bond,radicals formed,enthalpy of homolysis (kcal/mol)
C-F,[F] + F[CH]C1C=C(c2ccccc2)C1,121.2
C-C,F[CH]F + [CH]1C=C(c2ccccc2)C1,82.7
C-C,FC(F)C1C=[C]C1 + [c]1ccccc1,121.2
C-H,F[C](F)C1C=C(c2ccccc2)C1 + [H],101.5
C-H,FC(F)[C]1C=C(c2ccccc2)C1 + [H],88.0
C-H,FC(F)C1[C]=C(c2ccccc2)C1 + [H],113.0
C-H,FC(F)C1C=C(c2[c]cccc2)C1 + [H],113.1
C-H,FC(F)C1C=C(c2c[c]ccc2)C1 + [H],112.8
C-H,FC(F)C1C=C(c2cc[c]cc2)C1 + [H],113.0
C-H,FC(F)C1[CH]C(c2ccccc2)=C1 + [H],92.3

## FC(F)C1C=CC1

bond,radicals formed,enthalpy of homolysis (kcal/mol)
C-F,[F] + F[CH]C1C=CC1,121.1
C-C,F[CH]F + [CH]1C=CC1,87.2
C-H,F[C](F)C1C=CC1 + [H],101.3
C-H,FC(F)[C]1C=CC1 + [H],92.6
C-H,FC(F)C1[C]=CC1 + [H],113.0
C-H,FC(F)C1C=[C]C1 + [H],112.3
C-H,FC(F)C1[CH]C=C1 + [H],91.2